## Reaction thermochemistry, calculated (isolated molecules, 298.15 K, ±0.5 kcal/mol)

reaction: heat of reaction (kcal/mol)
C#CC(O)CC ⇌ C#CC(=O)CC + hydrogen ([H][H]): 15.1
C#CC(O)CC + chlorine (ClCl) ⇌ C#CC(O)(Cl)CC + hydrogen chloride (Cl): -31.9